Computed heats of reaction (gas phase, 298.15 K, ±0.9 kcal/mol)

{"reaction": "CC(C)(C)c1cc(O)c(Br)o1 + chlorine (ClCl) -> CC(C)(C)c1oc(Br)c(O)c1Cl + hydrogen chloride (Cl)", "type": "chlorination of the aromatic ring", "delta_h_kcal_per_mol": -24.0, "gibbs_energy_of_reaction_kcal_per_mol": -23.4}
{"reaction": "CC(C)(C)c1cc(O)c(Br)o1 + chlorine (ClCl) -> CC(C)(CCl)c1cc(O)c(Br)o1 + hydrogen chloride (Cl)", "type": "chlorination of a saturated carbon", "delta_h_kcal_per_mol": -28.2, "gibbs_energy_of_reaction_kcal_per_mol": -27.4}
{"reaction": "CC(C)(C)c1cc(O)c(Br)o1 + hydrogen chloride (Cl) -> CC(C)(C)c1cc(O)c(Cl)o1 + hydrogen bromide (Br)", "type": "exchange of bromine for chlorine", "delta_h_kcal_per_mol": 1.2, "gibbs_energy_of_reaction_kcal_per_mol": 1.2}
{"reaction": "CC(C)(C)c1cc(O)c(Br)o1 + nitric acid (O[N+](=O)[O-]) -> CC(C)(C)c1oc(Br)c(O)c1[N+](=O)[O-] + water (O)", "type": "nitration of the aromatic ring with nitric acid", "delta_h_kcal_per_mol": -26.4, "gibbs_energy_of_reaction_kcal_per_mol": -24.1}
{"reaction": "CC(C)(C)c1cc(O)c(Br)o1 + methane (C) -> ethane (CC) + CC(C)c1cc(O)c(Br)o1", "type": "exchange of groups with methane", "delta_h_kcal_per_mol": 5.4, "gibbs_energy_of_reaction_kcal_per_mol": 3.9}
{"reaction": "c1ccc(-c2cccc(OCC3CC3)c2)cc1 + methane (C) -> methylcyclopropane (CC1CC1) + COc1cccc(-c2ccccc2)c1", "type": "exchange of groups with methane", "delta_h_kcal_per_mol": 5.7, "gibbs_energy_of_reaction_kcal_per_mol": 3.5}
{"reaction": "c1ccc(-c2cccc(OCC3CC3)c2)cc1 + hydrogen ([H][H]) -> CCCCOc1cccc(-c2ccccc2)c1", "type": "opening of the three-membered ring with hydrogen", "delta_h_kcal_per_mol": -36.1, "gibbs_energy_of_reaction_kcal_per_mol": -28.0}
{"reaction": "c1ccc(-c2cccc(OCC3CC3)c2)cc1 + chlorine (ClCl) -> Clc1ccc(-c2cccc(OCC3CC3)c2)cc1 + hydrogen chloride (Cl)", "type": "chlorination of the aromatic ring", "delta_h_kcal_per_mol": -29.5, "gibbs_energy_of_reaction_kcal_per_mol": -28.9}
{"reaction": "c1ccc(-c2cccc(OCC3CC3)c2)cc1 + chlorine (ClCl) -> ClC1(COc2cccc(-c3ccccc3)c2)CC1 + hydrogen chloride (Cl)", "type": "chlorination of a saturated carbon", "delta_h_kcal_per_mol": -29.3, "gibbs_energy_of_reaction_kcal_per_mol": -28.1}
{"reaction": "c1ccc(-c2cccc(OCC3CC3)c2)cc1 + chlorine (ClCl) -> Clc1cc(OCC2CC2)cc(-c2ccccc2)c1 + hydrogen chloride (Cl)", "type": "chlorination of the aromatic ring", "delta_h_kcal_per_mol": -29.6, "gibbs_energy_of_reaction_kcal_per_mol": -29.0}
{"reaction": "c1ccc(-c2cccc(OCC3CC3)c2)cc1 + nitric acid (O[N+](=O)[O-]) -> O=[N+]([O-])c1ccc(OCC2CC2)cc1-c1ccccc1 + water (O)", "type": "nitration of the aromatic ring with nitric acid", "delta_h_kcal_per_mol": -27.0, "gibbs_energy_of_reaction_kcal_per_mol": -25.4}
{"reaction": "c1ccc(-c2cccc(OCC3CC3)c2)cc1 + chlorine (ClCl) -> ClC1CC1COc1cccc(-c2ccccc2)c1 + hydrogen chloride (Cl)", "type": "chlorination of a saturated carbon", "delta_h_kcal_per_mol": -27.8, "gibbs_energy_of_reaction_kcal_per_mol": -26.9}
{"reaction": "c1ccc(-c2cccc(OCC3CC3)c2)cc1 + nitric acid (O[N+](=O)[O-]) -> O=[N+]([O-])c1ccc(-c2cccc(OCC3CC3)c2)cc1 + water (O)", "type": "nitration of the aromatic ring with nitric acid", "delta_h_kcal_per_mol": -31.0, "gibbs_energy_of_reaction_kcal_per_mol": -29.3}
{"reaction": "O=C(CCc1ccccc1)NCc1ccncc1 + chlorine (ClCl) -> O=C(NCc1ccncc1)C(Cl)Cc1ccccc1 + hydrogen chloride (Cl)", "type": "chlorination of a saturated carbon", "delta_h_kcal_per_mol": -27.8, "gibbs_energy_of_reaction_kcal_per_mol": -27.0}
{"reaction": "O=C(CCc1ccccc1)NCc1ccncc1 + methane (C) -> CNC(=O)CCc1ccccc1 + Cc1ccncc1", "type": "exchange of groups with methane", "delta_h_kcal_per_mol": 5.2, "gibbs_energy_of_reaction_kcal_per_mol": 0.7}
{"reaction": "O=C(CCc1ccccc1)NCc1ccncc1 + water (O) -> NCc1ccncc1 + O=C(O)CCc1ccccc1", "type": "hydrolysis of the C(=O)-N bond", "delta_h_kcal_per_mol": 8.7, "gibbs_energy_of_reaction_kcal_per_mol": 5.7}
{"reaction": "O=C(CCc1ccccc1)NCc1ccncc1 + nitric acid (O[N+](=O)[O-]) -> O=C(CCc1cccc([N+](=O)[O-])c1)NCc1ccncc1 + water (O)", "type": "nitration of the aromatic ring with nitric acid", "delta_h_kcal_per_mol": -31.8, "gibbs_energy_of_reaction_kcal_per_mol": -29.5}
{"reaction": "O=C(CCc1ccccc1)NCc1ccncc1 + chlorine (ClCl) -> O=C(CCc1ccccc1)NCc1ccnc(Cl)c1 + hydrogen chloride (Cl)", "type": "chlorination of the aromatic ring", "delta_h_kcal_per_mol": -32.1, "gibbs_energy_of_reaction_kcal_per_mol": -30.9}
{"reaction": "O=C(CCc1ccccc1)NCc1ccncc1 + methane (C) -> CC(=O)NCc1ccncc1 + ethylbenzene (CCc1ccccc1)", "type": "exchange of groups with methane", "delta_h_kcal_per_mol": 6.0, "gibbs_energy_of_reaction_kcal_per_mol": 1.4}
{"reaction": "O=C(CCc1ccccc1)NCc1ccncc1 + chlorine (ClCl) -> O=C(CCc1ccccc1Cl)NCc1ccncc1 + hydrogen chloride (Cl)", "type": "chlorination of the aromatic ring", "delta_h_kcal_per_mol": -30.5, "gibbs_energy_of_reaction_kcal_per_mol": -29.4}
{"reaction": "O=C(CCc1ccccc1)NCc1ccncc1 + nitric acid (O[N+](=O)[O-]) -> O=C(CCc1ccccc1[N+](=O)[O-])NCc1ccncc1 + water (O)", "type": "nitration of the aromatic ring with nitric acid", "delta_h_kcal_per_mol": -29.9, "gibbs_energy_of_reaction_kcal_per_mol": -27.6}
{"reaction": "CSC1C(=O)NC(=O)C1C1CCC1 + hydrogen ([H][H]) -> CCC(C)C1C(=O)NC(=O)C1SC", "type": "opening of the four-membered ring with hydrogen", "delta_h_kcal_per_mol": -35.4, "gibbs_energy_of_reaction_kcal_per_mol": -27.6}
{"reaction": "CSC1C(=O)NC(=O)C1C1CCC1 + hydrogen peroxide (OO) -> CS(=O)C1C(=O)NC(=O)C1C1CCC1 + water (O)", "type": "oxidation of the sulfur atom with hydrogen peroxide", "delta_h_kcal_per_mol": -52.3, "gibbs_energy_of_reaction_kcal_per_mol": -50.5}
{"reaction": "CSC1C(=O)NC(=O)C1C1CCC1 + chlorine (ClCl) -> O=C1NC(=O)C(C2CCC2)C1SCCl + hydrogen chloride (Cl)", "type": "chlorination of a saturated carbon", "delta_h_kcal_per_mol": -27.6, "gibbs_energy_of_reaction_kcal_per_mol": -26.3}
{"reaction": "CSC1C(=O)NC(=O)C1C1CCC1 + chlorine (ClCl) -> CSC1C(=O)NC(=O)C1C1CC(Cl)C1 + hydrogen chloride (Cl)", "type": "chlorination of a saturated carbon", "delta_h_kcal_per_mol": -31.5, "gibbs_energy_of_reaction_kcal_per_mol": -30.5}
{"reaction": "CSC1C(=O)NC(=O)C1C1CCC1 + hydrogen ([H][H]) -> CCCCC1C(=O)NC(=O)C1SC", "type": "opening of the four-membered ring with hydrogen", "delta_h_kcal_per_mol": -33.2, "gibbs_energy_of_reaction_kcal_per_mol": -25.9}
{"reaction": "O=C1CC(C2CC2)CCN1F + chlorine (ClCl) -> O=C1CC(Cl)(C2CC2)CCN1F + hydrogen chloride (Cl)", "type": "chlorination of a saturated carbon", "delta_h_kcal_per_mol": -31.4, "gibbs_energy_of_reaction_kcal_per_mol": -30.2}
{"reaction": "O=C1CC(C2CC2)CCN1F + hydrogen ([H][H]) -> CC(C)C1CCN(F)C(=O)C1", "type": "opening of the three-membered ring with hydrogen", "delta_h_kcal_per_mol": -36.0, "gibbs_energy_of_reaction_kcal_per_mol": -28.0}
{"reaction": "O=C1CC(C2CC2)CCN1F + chlorine (ClCl) -> O=C1CC(C2CC2)CC(Cl)N1F + hydrogen chloride (Cl)", "type": "chlorination of a saturated carbon", "delta_h_kcal_per_mol": -30.8, "gibbs_energy_of_reaction_kcal_per_mol": -30.1}
{"reaction": "O=C1CC(C2CC2)CCN1F + hydrogen ([H][H]) -> CCCC1CCN(F)C(=O)C1", "type": "opening of the three-membered ring with hydrogen", "delta_h_kcal_per_mol": -35.4, "gibbs_energy_of_reaction_kcal_per_mol": -27.8}